Computed conformers (isolated molecules, atoms numbered as in the SMILES, hydrogens last, from a machine-learned potential, ±0.4 kJ/mol):

OB(O)CO/C=C\c1cccs1:

conformer: shape, ΔE (kJ/mol)
1: H13-O1-B2-O3 -180°; O1-B2-O3-H14 0°; O1-B2-C4-O5 0°; B2-C4-O5-C6 -177°; C4-O5-C6-C7 -177°, 0.0
2: H13-O1-B2-O3 -1°; O1-B2-O3-H14 178°; O1-B2-C4-O5 171°; B2-C4-O5-C6 -91°; C4-O5-C6-C7 150°, 5.6
3: H13-O1-B2-O3 180°; O1-B2-O3-H14 -179°; O1-B2-C4-O5 1°; B2-C4-O5-C6 -177°; C4-O5-C6-C7 -168°, 12.7
4: H13-O1-B2-O3 179°; O1-B2-O3-H14 178°; O1-B2-C4-O5 172°; B2-C4-O5-C6 -89°; C4-O5-C6-C7 150°, 18.2
5: H13-O1-B2-O3 0°; O1-B2-O3-H14 1°; O1-B2-C4-O5 -175°; B2-C4-O5-C6 -75°; C4-O5-C6-C7 172°, 33.5

c1cc2c([nH]1)C[C@H]1CCNC[C@H]1C2:

1: C6 on C7 equatorial; C13 on C12 axial, 0.0
2: C6 on C7 axial; C13 on C12 equatorial, 4.2
3: differs in other angles, 22.9

c1cc2c([nH]1)C[C@H]1CCNC[C@@H]1C2:

1: C6 on C7 equatorial; C13 on C12 equatorial, 0.0
2: C6 on C7 equatorial; C13 on C12 equatorial, 2.6
3: differs in other angles, 27.1
4: differs in other angles, 30.3